Geometry, calculated (gas phase, Å, at the energy minimum)

23
C9H12N2
C -0.346 1.120 1.795
C 1.570 1.956 0.343
H -0.137 1.921 2.494
C -0.949 -0.914 0.081
C 0.400 -0.679 -1.542
H -2.302 -0.967 -2.232
C 0.428 1.021 0.633
H 0.158 -0.081 -2.421
H 2.994 0.586 -0.163
H -1.654 -2.305 -2.910
H 1.515 2.817 1.010
C 0.072 -0.024 -0.212
H 1.484 2.337 -0.675
H -1.952 0.375 2.997
C -1.390 0.233 2.085
H -0.322 -2.717 -0.991
H -2.526 -1.501 1.457
C -0.737 -1.727 -1.182
H 1.404 -1.092 -1.652
N -1.898 -1.873 -2.029
C -1.719 -0.819 1.228
N 2.903 1.363 0.479
H 3.002 0.970 1.407

Structure: NCc1cccc2c1C[C@@H]2N

23
C9H12N2
H -0.212 0.310 2.078
C -0.123 0.285 0.065
N -0.558 -1.964 1.964
H 1.745 1.622 1.668
H -1.071 -2.488 2.661
H 0.260 -2.510 1.726
C 0.731 0.610 -2.166
H -0.835 -2.386 -1.850
H 1.936 2.710 -0.451
C 0.792 2.002 1.285
H 0.359 -1.023 -3.518
C -0.645 -0.966 -0.262
C 0.225 -0.644 -2.515
H 1.255 1.210 -2.898
C -0.450 -1.413 -1.570
H -1.715 -2.712 0.309
H -2.280 -1.228 1.075
C 0.559 1.064 -0.871
N -0.230 0.944 1.290
H 0.225 3.144 -0.476
H 0.481 2.845 1.896
C 0.936 2.361 -0.203
C -1.385 -1.773 0.763

Structure: NCc1cccc2c1NCC2

23
C9H11NO2
C -0.296 -0.147 0.014
H -0.353 2.862 -0.022
H 1.154 1.324 2.702
H -1.762 1.757 2.114
C 0.456 -1.970 -1.563
H 1.144 -0.698 -3.001
C 0.666 -1.078 -0.368
C 1.018 0.657 1.862
O -1.000 2.942 0.684
H -0.451 -2.559 -1.420
H 2.590 -1.828 0.168
C -0.139 0.705 1.095
C -2.283 0.887 0.190
C 1.997 -0.268 1.517
H -0.468 -0.656 -2.810
N 0.330 -1.278 -2.844
O -1.478 0.027 -0.647
H -2.842 1.563 -0.449
H 2.905 -0.338 2.099
C -1.323 1.631 1.128
H 1.286 -2.673 -1.629
C 1.816 -1.113 0.418
H -2.963 0.252 0.760

Structure: NCc1cccc2c1OC[C@@H]2O

20
C9H9NS
C -0.357 -1.705 -1.203
H -1.357 -2.052 -1.484
C -1.740 -0.011 0.007
H 0.095 -0.640 -2.887
H -2.912 1.441 1.112
C 1.971 -0.246 0.152
H 1.844 2.417 2.455
C 1.673 1.624 1.748
H 0.561 -2.196 -2.964
H 0.123 -2.517 -0.649
H -0.976 2.487 2.215
C 0.466 1.178 1.240
C -1.912 1.083 0.911
H -2.618 -0.459 -0.441
N 0.501 -1.395 -2.349
S 2.968 0.738 1.106
C -0.845 1.666 1.524
C 0.638 0.088 0.316
C -0.509 -0.520 -0.295
H 2.386 -0.981 -0.515

Structure: NCc1cccc2cscc12

34
C14H17N3
C -2.034 -1.974 -0.991
H -1.018 -1.585 1.466
C 2.926 0.163 -2.287
H 0.901 2.885 1.245
H -4.103 0.255 0.717
H -2.222 -2.550 -1.895
N -0.176 -1.525 -2.417
H 4.687 1.262 -1.809
H 0.555 2.424 2.765
C 3.733 0.887 -1.467
H -2.026 -2.675 -0.152
H -3.455 -1.259 1.311
C -3.248 -0.420 0.640
N 0.979 -1.027 -2.731
C -3.157 -0.952 -0.784
C 3.303 1.154 -0.148
C -0.678 -1.351 -1.169
C -2.002 0.304 1.135
H 1.592 0.297 2.424
C 2.107 0.711 0.367
C 1.819 1.148 1.783
H -3.018 -0.126 -1.486
H 3.185 -0.072 -3.309
C 1.681 -0.318 -1.808
C -0.737 -0.570 1.169
H -0.081 -0.193 1.935
C 1.233 -0.074 -0.477
H 3.947 1.742 0.493
N 0.692 2.081 1.823
H 2.744 1.581 2.176
H -2.189 0.664 2.148
H -4.107 -1.425 -1.041
H -1.803 1.189 0.530
C -0.029 -0.651 -0.158

Structure: NCc1cccc2nnc3c(c12)CCCCC3

39
C14H21N3O
N -0.268 3.733 -1.385
C -2.555 0.710 -1.930
O -0.609 -0.132 2.754
H -0.483 1.131 -1.511
H 3.004 -0.223 -0.834
H 1.665 -2.133 -1.634
H 4.137 -1.898 0.235
C 1.429 -2.102 2.954
H 0.670 -2.109 3.723
C 2.620 -2.794 3.121
H -0.980 1.896 0.810
C -1.770 1.533 0.154
H 2.792 -3.366 4.021
C 3.364 -1.976 0.990
C -1.458 1.598 -1.340
H -2.303 -1.359 -1.251
N 1.223 -1.239 -1.460
C -1.412 2.996 -1.921
H -2.377 3.485 -1.730
C -0.146 -0.657 1.748
H -2.308 0.341 -2.925
C -2.746 -0.426 -0.904
H -0.211 4.651 -1.804
C 3.594 -2.733 2.131
H 1.479 0.448 -0.266
C -2.043 0.043 0.389
H -1.290 2.936 -3.004
H -2.678 2.110 0.356
H 4.531 -3.256 2.253
H -0.328 -1.080 -0.244
H -3.799 -0.624 -0.719
H -0.386 3.880 -0.390
H -2.641 -0.119 1.282
C 2.008 -0.484 -0.468
H -3.473 1.296 -2.019
N -0.796 -0.683 0.566
C 1.180 -1.367 1.795
H 1.202 -0.740 -2.341
C 2.164 -1.288 0.798

Structure: NCc1ccccc1C(=O)N[C@@H]1CC[C@@H](CN)C1